Geometry and vibrations (computed, gas phase, Å, at the energy minimum)

C[C@@]12CCN[C@H]([N+](=O)[O-])[C@@H]1CC[C@H](Br)C2, C10H17BrN2O2:

Frequencies (harmonic, cm-1): 42, 64, 97, 129, 146, 197, 222, 238, 245, 283, 296, 343, 347, 353, 405, 431, 467, 470, 507, 546, 556, 575, 668, 718, 726, 794, 824, 850, 859, 883, 904, 921, 952, 974, 992, 1006, 1023, 1028, 1044, 1088, 1119, 1125, 1148, 1159, 1193, 1207, 1216, 1239, 1253, 1268, 1280, 1323, 1332, 1339, 1353, 1363, 1368, 1386, 1388, 1398, 1406, 1409, 1416, 1421, 1467, 1478, 1483, 1487, 1500, 1509, 1513, 1526, 1611, 2967, 2978, 3001, 3014, 3033, 3046, 3048, 3061, 3075, 3098, 3101, 3103, 3111, 3113, 3124, 3131, 3554
Zero-point energy: 7.467 eV
Entropy at 298.15 K (vibrations below 60 cm^-1 counted as 60): 489.4 J/(mol K)
Rotational constants (GHz): 0.793, 0.289, 0.272

32
C[C@@]12CCN[C@H]([N+](=O)[O-])[C@@H]1CC[C@H](Br)C2 C10H17BrN2O2
C 0.16 2.22 0.54
C -0.20 0.73 0.59
C -1.65 0.54 0.12
C -1.82 0.79 -1.37
N -0.89 -0.07 -2.10
C 0.46 0.25 -1.77
N 1.40 -0.51 -2.68
O 2.58 -0.50 -2.38
O 0.93 -1.04 -3.68
C 0.76 -0.08 -0.31
C 0.67 -1.58 -0.05
C 1.02 -1.90 1.39
C 0.11 -1.18 2.37
Br -1.64 -2.09 2.44
C -0.01 0.31 2.06
H 1.21 2.37 0.78
H -0.03 2.67 -0.43
H -0.43 2.77 1.27
H -2.30 1.22 0.69
H -1.98 -0.47 0.33
H -2.83 0.53 -1.67
H -1.67 1.85 -1.60
H -1.03 -0.01 -3.10
H 0.74 1.30 -1.98
H 1.78 0.24 -0.10
H 1.36 -2.11 -0.71
H -0.34 -1.95 -0.28
H 1.01 -2.97 1.58
H 2.04 -1.55 1.59
H 0.46 -1.30 3.39
H 0.94 0.74 2.40
H -0.80 0.75 2.67

CC(=O)ON[C@@H](C(=O)O)c1ccc(N)cc1, C10H12N2O4:

Frequencies (harmonic, cm-1): 20, 29, 41, 53, 60, 71, 104, 153, 187, 197, 270, 294, 306, 329, 357, 400, 416, 444, 506, 512, 554, 595, 604, 616, 644, 658, 686, 719, 746, 826, 832, 847, 851, 872, 942, 954, 965, 981, 1028, 1034, 1068, 1071, 1092, 1146, 1155, 1195, 1204, 1235, 1272, 1293, 1313, 1322, 1355, 1364, 1406, 1411, 1476, 1481, 1483, 1490, 1561, 1634, 1657, 1676, 1805, 1818, 3068, 3102, 3147, 3172, 3174, 3181, 3187, 3192, 3406, 3574, 3679, 3769
Zero-point energy: 5.972 eV
Entropy at 298.15 K (vibrations below 60 cm^-1 counted as 60): 536.1 J/(mol K)
Rotational constants (GHz): 1.123, 0.267, 0.250

28
CC(=O)ON[C@@H](C(=O)O)c1ccc(N)cc1 C10H12N2O4
C 2.57 1.85 3.82
C 1.36 1.39 3.05
O 0.35 0.95 3.52
O 1.55 1.58 1.73
N 0.38 1.22 0.95
C 0.87 0.41 -0.15
C 1.70 -0.77 0.32
O 1.55 -1.35 1.36
O 2.62 -1.12 -0.60
C -0.32 -0.08 -0.94
C -0.63 0.48 -2.18
C -1.74 0.06 -2.89
C -2.57 -0.94 -2.38
N -3.72 -1.33 -3.06
C -2.26 -1.50 -1.14
C -1.15 -1.08 -0.43
H 3.48 1.66 3.26
H 2.48 2.92 3.99
H 2.58 1.34 4.77
H -0.16 0.64 1.59
H 1.50 1.04 -0.79
H 3.07 -1.91 -0.25
H 0.00 1.26 -2.58
H -1.97 0.51 -3.85
H -3.69 -1.17 -4.06
H -4.06 -2.25 -2.84
H -2.90 -2.28 -0.73
H -0.92 -1.54 0.52

C=C[C@@H]1CCN(C)C(=O)C1, C8H13NO:

Frequencies (harmonic, cm-1): 77, 78, 98, 131, 203, 243, 302, 355, 362, 417, 448, 502, 580, 593, 658, 716, 758, 845, 911, 913, 952, 986, 992, 1026, 1044, 1082, 1101, 1124, 1152, 1178, 1188, 1236, 1265, 1289, 1316, 1340, 1351, 1378, 1392, 1396, 1438, 1459, 1473, 1483, 1495, 1502, 1516, 1547, 1691, 1720, 3000, 3022, 3028, 3043, 3054, 3065, 3093, 3097, 3122, 3132, 3150, 3172, 3236
Zero-point energy: 5.487 eV
Entropy at 298.15 K (vibrations below 60 cm^-1 counted as 60): 408.7 J/(mol K)
Rotational constants (GHz): 1.864, 1.214, 1.027

23
C=C[C@@H]1CCN(C)C(=O)C1 C8H13NO
C -1.87 0.54 1.57
C -1.99 -0.31 0.55
C -1.38 -0.15 -0.81
C -0.39 -1.28 -1.10
C 0.77 -1.22 -0.13
N 1.36 0.10 -0.04
C 2.59 0.18 0.73
C 0.68 1.26 -0.27
O 1.13 2.35 0.05
C -0.64 1.16 -1.01
H -2.34 0.33 2.52
H -1.31 1.46 1.50
H -2.56 -1.22 0.70
H -2.19 -0.21 -1.54
H -0.03 -1.19 -2.12
H -0.88 -2.26 -1.01
H 0.44 -1.54 0.87
H 1.55 -1.91 -0.44
H 3.04 1.16 0.58
H 2.39 0.04 1.80
H 3.27 -0.60 0.39
H -0.41 1.29 -2.07
H -1.23 2.02 -0.70

CC(=O)N/C=C\C[N+](=O)[O-], C5H8N2O3:

Frequencies (harmonic, cm-1): 20, 44, 77, 85, 121, 173, 201, 279, 416, 472, 479, 584, 596, 634, 639, 676, 733, 813, 924, 955, 980, 993, 1017, 1059, 1064, 1175, 1240, 1263, 1296, 1348, 1391, 1408, 1426, 1479, 1487, 1497, 1533, 1616, 1709, 1779, 3058, 3089, 3137, 3160, 3178, 3216, 3232, 3573
Zero-point energy: 3.802 eV
Entropy at 298.15 K (vibrations below 60 cm^-1 counted as 60): 428.7 J/(mol K)
Rotational constants (GHz): 2.844, 0.691, 0.588

18
CC(=O)N/C=C\C[N+](=O)[O-] C5H8N2O3
C 1.22 0.79 2.60
C 1.54 0.86 1.13
O 2.56 1.34 0.69
N 0.55 0.37 0.30
C 0.73 0.29 -1.07
C -0.22 -0.06 -1.94
C -1.64 -0.31 -1.55
N -1.79 -1.66 -0.89
O -1.50 -1.72 0.31
O -2.15 -2.60 -1.57
H 2.11 0.50 3.13
H 0.41 0.10 2.82
H 0.93 1.79 2.93
H -0.23 -0.13 0.70
H 1.73 0.54 -1.39
H 0.03 -0.15 -2.99
H -2.31 -0.34 -2.41
H -1.99 0.40 -0.81

O=C(Cc1ccc(F)cc1)C[C@@H](O)OC(F)(F)F, C11H10F4O3:

Frequencies (harmonic, cm-1): 9, 20, 33, 43, 58, 81, 92, 163, 191, 208, 286, 308, 332, 367, 395, 420, 423, 442, 462, 484, 504, 516, 589, 614, 628, 644, 660, 674, 710, 738, 777, 814, 831, 850, 859, 879, 949, 960, 969, 977, 981, 1035, 1036, 1101, 1126, 1158, 1177, 1179, 1219, 1222, 1243, 1268, 1270, 1304, 1322, 1324, 1332, 1342, 1412, 1422, 1451, 1460, 1475, 1502, 1553, 1644, 1659, 1754, 3053, 3056, 3117, 3121, 3122, 3179, 3184, 3218, 3219, 3674
Zero-point energy: 5.509 eV
Entropy at 298.15 K (vibrations below 60 cm^-1 counted as 60): 540.7 J/(mol K)
Rotational constants (GHz): 0.553, 0.360, 0.256

28
O=C(Cc1ccc(F)cc1)C[C@@H](O)OC(F)(F)F C11H10F4O3
O -2.41 0.61 -1.51
C -1.26 0.22 -1.60
C -0.92 -1.25 -1.62
C -0.21 -1.61 -0.34
C -0.88 -1.49 0.88
C -0.24 -1.78 2.08
C 1.08 -2.19 2.04
F 1.71 -2.46 3.19
C 1.78 -2.31 0.85
C 1.12 -2.02 -0.34
C -0.10 1.19 -1.69
C -0.31 2.41 -0.80
O -1.42 3.14 -1.11
O -0.44 1.91 0.57
C 0.61 2.12 1.36
F 0.36 1.60 2.55
F 0.90 3.41 1.53
F 1.74 1.55 0.89
H -1.85 -1.81 -1.73
H -0.28 -1.46 -2.47
H -1.91 -1.16 0.90
H -0.74 -1.68 3.03
H 2.81 -2.63 0.87
H 1.65 -2.11 -1.27
H 0.83 0.70 -1.42
H -0.02 1.53 -2.73
H 0.55 3.08 -0.84
H -2.14 2.51 -1.25

COC(=O)C/C=C/Oc1ccccc1, C11H12O3:

Frequencies (harmonic, cm-1): 19, 24, 50, 58, 77, 152, 174, 199, 235, 273, 298, 327, 366, 421, 459, 497, 545, 590, 620, 629, 704, 718, 770, 818, 839, 851, 910, 913, 949, 961, 982, 1000, 1018, 1029, 1044, 1098, 1128, 1147, 1171, 1186, 1188, 1203, 1222, 1250, 1276, 1297, 1327, 1347, 1355, 1397, 1464, 1479, 1492, 1497, 1509, 1530, 1640, 1648, 1736, 1801, 3032, 3066, 3107, 3148, 3154, 3180, 3185, 3192, 3201, 3204, 3209, 3215
Zero-point energy: 5.691 eV
Entropy at 298.15 K (vibrations below 60 cm^-1 counted as 60): 490.9 J/(mol K)
Rotational constants (GHz): 2.742, 0.207, 0.199

26
COC(=O)C/C=C/Oc1ccccc1 C11H12O3
C -3.78 4.22 0.14
O -2.49 3.66 0.43
C -2.04 2.81 -0.50
O -2.66 2.51 -1.49
C -0.66 2.31 -0.16
C -0.32 1.03 -0.85
C 0.05 -0.05 -0.17
O 0.26 -1.25 -0.81
C 1.19 -2.09 -0.25
C 1.01 -3.45 -0.48
C 1.92 -4.36 0.04
C 3.01 -3.92 0.78
C 3.19 -2.56 1.00
C 2.28 -1.63 0.48
H -4.01 4.87 0.97
H -4.52 3.44 0.04
H -3.74 4.79 -0.79
H 0.03 3.11 -0.45
H -0.57 2.22 0.93
H -0.42 0.99 -1.92
H 0.16 -0.07 0.90
H 0.15 -3.77 -1.05
H 1.77 -5.41 -0.14
H 3.72 -4.63 1.19
H 4.04 -2.20 1.56
H 2.44 -0.57 0.62